Bond dissociation enthalpies (computed, gas phase, 298.15 K, ±0.5 kcal/mol)

CCc1ccc(Cl)[nH]1:

bond: radicals formed | bond dissociation enthalpy (kcal/mol)
- C-H: CCc1c[c]c(Cl)[nH]1 + [H] | 120.6
- C-H: CCc1[c]cc(Cl)[nH]1 + [H] | 119.3
- C-C: [CH2]C + Clc1cc[c][nH]1 | 110.2
- C-Cl: CCc1cc[c][nH]1 + [Cl] | 101.8
- C-H: [CH2]Cc1ccc(Cl)[nH]1 + [H] | 101.2
- N-H: CCC1=CC=C(Cl)[N]1 + [H] | 86.5
- C-H: C[CH]c1ccc(Cl)[nH]1 + [H] | 84.8
- C-C: [CH3] + [CH2]c1ccc(Cl)[nH]1 | 74.5

CCc1ccc(N(C)C)[nH]1:

- C-H: CCc1c[c]c(N(C)C)[nH]1 + [H] | 119.3
- C-H: CCc1[c]cc(N(C)C)[nH]1 + [H] | 118.7
- C-C: [CH2]C + CN(C)c1cc[c][nH]1 | 109.0
- C-H: [CH2]Cc1ccc(N(C)C)[nH]1 + [H] | 100.9
- C-N: CCc1cc[c][nH]1 + C[N]C | 100.7
- C-H: [CH2]N(C)c1ccc(CC)[nH]1 + [H] | 91.0
- C-H: C[CH]c1ccc(N(C)C)[nH]1 + [H] | 83.6
- N-H: CCC1=CC=C(N(C)C)[N]1 + [H] | 74.4
- C-C: [CH3] + [CH2]c1ccc(N(C)C)[nH]1 | 73.0
- C-N: CCc1ccc([N]C)[nH]1 + [CH3] | 58.8

CCc1ccc(OC(C)=O)[nH]1:

- C-H: CCc1c[c]c(OC(C)=O)[nH]1 + [H] | 120.6
- C-H: CCc1[c]cc(OC(C)=O)[nH]1 + [H] | 119.3
- C-C: [CH2]C + CC(=O)Oc1cc[c][nH]1 | 110.1
- C-O: CCc1cc[c][nH]1 + CC([O])=O | 106.1
- C-H: [CH2]Cc1ccc(OC(C)=O)[nH]1 + [H] | 101.3
- C-H: [CH2]C(=O)Oc1ccc(CC)[nH]1 + [H] | 97.7
- C-C: CCc1ccc(O[C]=O)[nH]1 + [CH3] | 95.5
- N-H: CCC1=CC=C(OC(C)=O)[N]1 + [H] | 85.6
- C-H: C[CH]c1ccc(OC(C)=O)[nH]1 + [H] | 84.8
- C-C: [CH3] + [CH2]c1ccc(OC(C)=O)[nH]1 | 74.4
- C-O: CCc1ccc([O])[nH]1 + C[C]=O | 56.6

CCc1ccc(OC)[nH]1:

- C-H: CCc1c[c]c(OC)[nH]1 + [H] | 120.0
- C-H: CCc1[c]cc(OC)[nH]1 + [H] | 119.1
- C-C: [CH2]C + COc1cc[c][nH]1 | 109.9
- C-O: CCc1cc[c][nH]1 + C[O] | 106.9
- C-H: [CH2]Cc1ccc(OC)[nH]1 + [H] | 101.1
- C-H: [CH2]Oc1ccc(CC)[nH]1 + [H] | 98.2
- C-H: C[CH]c1ccc(OC)[nH]1 + [H] | 83.9
- N-H: CCC1=CC=C(OC)[N]1 + [H] | 78.3
- C-C: [CH3] + [CH2]c1ccc(OC)[nH]1 | 73.3
- C-O: CCc1ccc([O])[nH]1 + [CH3] | 44.4